Isomers (computed, gas phase, 298.15 K, ±1 kJ/mol):

**C10H17F3OSi**

isomer,relative enthalpy (kJ/mol)
C[Si](C)(C)[C@H]1C=CCC[C@@H]1OC(F)(F)F,0.0
C[Si](C)(C)[C@H]1C=CCC[C@H]1OC(F)(F)F,0.2

**C4H8ClNO2**

isomer,relative enthalpy (kJ/mol)
COC/C(CCl)=N\O,0.0
COC/C(CCl)=N/O,1.9

**C14H19FO2**

isomer,relative enthalpy (kJ/mol)
O[C@H](c1ccccc1)[C@H]1CCC[C@@H](F)CCO1,0.0
O[C@H](c1ccccc1)[C@@H]1CCC[C@H](F)CCO1,1.5
O[C@H](c1ccccc1)[C@H]1CCC[C@H](F)CCO1,2.9
O[C@H](c1ccccc1)[C@@H]1CCC[C@@H](F)CCO1,8.5

**C12H16**

isomer,relative enthalpy (kJ/mol)
C=CC[C@@H]1C=C[C@H](C(=C)C)C=C1,0.0
C=CC[C@@H]1C=C[C@@H](C(=C)C)C=C1,0.6